Calculated reaction energies (gas phase, 298.15 K, machine-learned potential, ±2 kJ/mol)

reaction                                     type                                ΔH (kJ/mol)
CCCN=CCN(C)C + C → CC + CCN=CCN(C)C          exchange of groups with methane     13
CCCN=CCN(C)C + ClCl → CCCN=CC(Cl)N(C)C + Cl  chlorination of a saturated carbon  -139
CCCN=CCN(C)C + [H][H] → CCCNCCN(C)C          hydrogenation of the C=N bond       -84
CCCN=CCN(C)C + ClCl → CCC(Cl)N=CCN(C)C + Cl  chlorination of a saturated carbon  -131
CS(=O)(=O)CN + ClCl → NCS(=O)(=O)CCl + Cl    chlorination of a saturated carbon  -96
CS(=O)(=O)CN + ClCl → CS(=O)(=O)C(N)Cl + Cl  chlorination of a saturated carbon  -118